Vibrations (computed, isolated molecules, harmonic)

CS[C@@H](C#N)CCl, C4H6ClNS:

Frequencies (harmonic, cm-1): 69, 88, 130, 167, 194, 221, 268, 334, 500, 549, 714, 755, 780, 857, 979, 985, 1024, 1086, 1182, 1224, 1305, 1348, 1366, 1478, 1487, 1493, 2291, 3052, 3086, 3104, 3148, 3154, 3174
Zero-point energy: 59.5 kcal/mol
Entropy at 298.15 K (vibrations below 60 cm^-1 counted as 60): 388.1 J/(mol K)
Rotational constants (GHz): 2.750, 1.097, 0.897

N#C[C@@]12CCCC[C@@H]1[C@@H](CSc1ccncn1)CC2, C15H19N3S:

Frequencies (harmonic, cm-1): 28, 36, 48, 62, 114, 119, 147, 156, 174, 190, 223, 270, 304, 311, 356, 370, 377, 384, 440, 459, 475, 511, 523, 544, 584, 615, 630, 674, 702, 735, 748, 772, 792, 813, 838, 846, 859, 880, 915, 931, 979, 980, 993, 1000, 1012, 1017, 1031, 1049, 1071, 1083, 1088, 1093, 1114, 1139, 1161, 1167, 1184, 1198, 1204, 1224, 1231, 1240, 1270, 1276, 1301, 1307, 1313, 1320, 1332, 1337, 1350, 1358, 1376, 1383, 1389, 1397, 1403, 1413, 1454, 1487, 1489, 1492, 1494, 1498, 1509, 1509, 1580, 1613, 2280, 3020, 3029, 3031, 3033, 3037, 3048, 3055, 3060, 3066, 3080, 3082, 3084, 3089, 3096, 3114, 3126, 3183, 3186, 3209
Zero-point energy: 201.2 kcal/mol
Entropy at 298.15 K (vibrations below 60 cm^-1 counted as 60): 548.2 J/(mol K)
Rotational constants (GHz): 0.564, 0.244, 0.222

COC(=O)c1ccc(Cl)c(C(F)(F)F)c1OC(F)(F)F, C10H5ClF6O3:

Frequencies (harmonic, cm-1): 34, 46, 49, 57, 73, 87, 109, 120, 155, 180, 188, 214, 242, 255, 277, 299, 310, 321, 370, 396, 432, 462, 498, 517, 542, 557, 578, 618, 628, 657, 680, 707, 732, 764, 795, 817, 863, 868, 892, 977, 995, 1010, 1125, 1156, 1178, 1185, 1189, 1209, 1220, 1234, 1251, 1255, 1290, 1308, 1314, 1364, 1457, 1478, 1497, 1499, 1506, 1615, 1642, 1780, 3069, 3154, 3188, 3212, 3225
Zero-point energy: 92.9 kcal/mol
Entropy at 298.15 K (vibrations below 60 cm^-1 counted as 60): 577.6 J/(mol K)
Rotational constants (GHz): 0.479, 0.258, 0.191

CC(C)(C)c1cnccc1C#N, C10H12N2:

Frequencies (harmonic, cm-1): 76, 108, 148, 156, 222, 237, 265, 296, 315, 352, 356, 380, 392, 417, 486, 536, 551, 603, 613, 719, 780, 793, 853, 866, 948, 954, 958, 967, 997, 1050, 1058, 1070, 1144, 1176, 1231, 1237, 1246, 1257, 1300, 1337, 1405, 1407, 1437, 1442, 1490, 1495, 1497, 1513, 1519, 1522, 1531, 1588, 1628, 2279, 3034, 3037, 3040, 3108, 3109, 3114, 3117, 3138, 3141, 3186, 3213, 3216
Zero-point energy: 125.3 kcal/mol
Entropy at 298.15 K (vibrations below 60 cm^-1 counted as 60): 429.2 J/(mol K)
Rotational constants (GHz): 1.235, 0.952, 0.610

CN(Cc1ccncc1)C(=O)CCC#N, C11H13N3O:

Frequencies (harmonic, cm-1): 15, 25, 49, 59, 86, 94, 106, 155, 202, 210, 272, 305, 317, 368, 383, 426, 461, 509, 536, 576, 622, 634, 678, 757, 798, 803, 827, 862, 898, 946, 957, 986, 1007, 1010, 1015, 1040, 1075, 1093, 1106, 1142, 1154, 1194, 1210, 1236, 1247, 1268, 1283, 1322, 1328, 1368, 1387, 1394, 1446, 1460, 1473, 1476, 1482, 1495, 1503, 1530, 1544, 1612, 1648, 1711, 2299, 3031, 3055, 3058, 3091, 3091, 3100, 3137, 3139, 3169, 3175, 3179, 3186, 3200
Zero-point energy: 143.1 kcal/mol
Entropy at 298.15 K (vibrations below 60 cm^-1 counted as 60): 515.2 J/(mol K)
Rotational constants (GHz): 1.372, 0.260, 0.247

NC[C@@H]1CC[C@H]2CC[C@@H]2C1, C9H17N:

Frequencies (harmonic, cm-1): 87, 121, 184, 207, 247, 286, 321, 328, 386, 427, 471, 494, 510, 643, 771, 803, 808, 851, 872, 882, 915, 934, 954, 969, 980, 1030, 1051, 1075, 1082, 1110, 1141, 1156, 1160, 1168, 1205, 1211, 1236, 1257, 1260, 1276, 1283, 1296, 1312, 1319, 1346, 1371, 1385, 1392, 1404, 1412, 1426, 1485, 1488, 1495, 1498, 1503, 1510, 1664, 2981, 2991, 3000, 3006, 3011, 3025, 3027, 3058, 3059, 3061, 3063, 3072, 3076, 3117, 3128, 3501, 3588
Zero-point energy: 157.6 kcal/mol
Entropy at 298.15 K (vibrations below 60 cm^-1 counted as 60): 395.6 J/(mol K)
Rotational constants (GHz): 2.677, 0.823, 0.667